**Electron affinities of radicals (calculated, gas phase, 298.15 K, from a machine-learned potential, ±2 kJ/mol)**

| radical | anion | electron affinity (kJ/mol) |
| --- | --- | --- |
| [NH]c1cc(C2CC2)ccn1 | [NH-]c1cc(C2CC2)ccn1 | 188 |